Computed vibrations of C=C[C@@H](OC/C=C/B(O)O)c1ccncc1, C11H14BNO3 (gas phase, harmonic)

Frequencies (harmonic, cm-1): 21, 26, 36, 45, 83, 112, 133, 144, 161, 205, 226, 289, 323, 354, 377, 385, 396, 453, 487, 516, 528, 560, 604, 632, 674, 677, 703, 752, 793, 816, 859, 888, 898, 933, 953, 960, 985, 1007, 1008, 1009, 1017, 1020, 1029, 1035, 1077, 1090, 1108, 1151, 1168, 1224, 1229, 1244, 1269, 1300, 1309, 1325, 1329, 1354, 1371, 1379, 1414, 1429, 1441, 1461, 1490, 1530, 1608, 1647, 1688, 1690, 3005, 3012, 3073, 3124, 3141, 3146, 3165, 3171, 3173, 3193, 3225, 3237, 3866, 3892
Zero-point energy: 151.3 kcal/mol
Entropy at 298.15 K (vibrations below 60 cm^-1 counted as 60): 532.1 J/(mol K)
Rotational constants (GHz): 0.667, 0.303, 0.240